Calculated forces (meV/Å, ±9) and positions (Å), distorted molecules. Atoms in the order of the SMILES, hydrogens last

# C=C[C@@H](OC(=O)Cc1ccco1)P(C)C

Energy above the relaxed shape: 405 meV

30
forces, positions
C -327 147 -839 1.497 -1.639 3.009
C 217 -433 -502 1.527 -0.317 2.887
C -599 1047 476 1.267 0.408 1.620
O -87 -321 579 1.032 -0.461 0.534
C 771 -777 -3132 1.701 -0.211 -0.563
O -593 -60 1137 2.554 0.617 -0.806
C -2240 97 1433 1.244 -1.172 -1.687
C 2052 155 646 -0.133 -0.785 -2.205
C -926 334 -755 -0.502 0.030 -3.209
C 2276 -1059 1544 -1.957 0.114 -3.162
C -605 -110 -51 -2.277 -0.624 -2.072
O -1056 165 -400 -1.180 -1.181 -1.465
P -506 -254 838 -0.167 1.581 1.855
C 16 256 -2010 -1.550 0.342 1.958
C 695 -852 -256 -0.416 2.206 0.166
H 192 -429 821 1.710 -2.105 3.931
H 35 22 109 1.240 -2.264 2.163
H 19 322 401 1.805 0.303 3.712
H 522 141 -68 2.088 1.060 1.372
H 1360 229 -1193 1.904 -1.158 -2.488
H 150 -5 142 1.154 -2.190 -1.310
H 125 -96 16 0.138 0.525 -3.917
H -1051 733 -877 -2.575 0.641 -3.805
H -124 -102 249 -3.229 -0.879 -1.658
H 59 505 684 -1.533 -0.332 1.063
H 132 -383 936 -1.513 -0.264 2.826
H 125 -9 160 -2.500 0.882 1.921
H -778 429 8 -1.261 2.852 0.149
H -83 207 -5 -0.550 1.386 -0.548
H 234 99 -91 0.447 2.790 -0.125

Bond to hydrogen, length, relaxed length, force on H away from its neighbour:
C1–H16 1.055 1.080 946
C1–H17 1.083 1.080 -106
C2–H18 1.069 1.084 501
C3–H19 1.077 1.091 499
C7–H20 1.038 1.087 1788
C7–H21 1.089 1.089 41
C9–H22 1.075 1.075 20
C10–H23 1.036 1.076 1544
C11–H24 1.069 1.074 231
C14–H25 1.121 1.090 -849
C14–H26 1.059 1.089 991
C14–H27 1.093 1.089 -118
C15–H28 1.064 1.089 878
C15–H29 1.096 1.091 -142
C15–H30 1.082 1.089 265

# CN(/C=C\Cl)C[N+](=O)[O-]

Energy above the relaxed shape: 2450 meV

16
forces, positions
C 6270 3508 -3295 -1.129 0.567 -1.323
N 1818 -1705 6354 -0.584 0.278 -0.120
C -1287 1135 -6791 0.373 1.172 0.503
C 2406 3190 3361 0.721 1.288 1.725
Cl -67 -391 1064 -0.081 0.472 2.966
C -2147 -2498 -4661 -0.405 -1.058 0.289
N 4551 -807 -1959 0.796 -1.735 -0.430
O -996 4571 -28 0.969 -3.026 -0.383
O -3130 -3114 1993 1.654 -0.912 -1.019
H -2195 668 998 -0.182 0.444 -2.108
H -670 249 -427 -1.396 1.606 -1.323
H -3819 -3072 -1214 -1.769 -0.079 -1.681
H -553 -1595 1586 0.792 1.934 -0.281
H -1732 -2548 -497 1.453 2.193 2.015
H 1111 2337 892 -1.205 -1.868 -0.095
H 438 73 2624 -0.227 -1.293 1.265

Bond to hydrogen, length, relaxed length, force on H away from its neighbour:
C1–H10 1.236 1.092 -2382
C1–H11 1.073 1.087 408
C1–H12 0.977 1.088 4976
C3–H13 1.171 1.083 -2298
C4–H14 1.200 1.077 -3099
C6–H15 1.201 1.086 -2600
C6–H16 1.020 1.084 2572

# Cc1ccc(/C=C\CC=O)cc1

Energy above the relaxed shape: 354 meV

24
forces, positions
C -481 540 2004 -2.283 -3.211 0.171
C 44 -775 -594 -1.209 -2.149 0.291
C 1310 270 -67 -1.542 -0.800 0.332
C -446 178 316 -0.519 0.183 0.338
C -2005 -455 29 0.850 -0.197 0.309
C -1290 2948 -1917 1.930 0.758 0.340
C 1032 -2009 1196 1.953 2.021 -0.246
C -1037 -1074 -441 0.907 2.666 -1.075
C 1017 1811 524 0.149 3.680 -0.286
O -297 -308 -14 -1.030 3.685 -0.060
C 1149 1025 -57 1.120 -1.581 0.293
C -937 916 199 0.142 -2.537 0.264
H 22 191 -140 -1.923 -4.192 0.494
H -191 32 -646 -2.686 -3.294 -0.816
H 646 -401 -835 -3.118 -2.928 0.877
H -186 318 45 -2.584 -0.540 0.352
H 377 -1029 -196 -0.823 1.251 0.449
H 1705 -483 860 2.792 0.443 0.816
H -347 -132 5 2.891 2.573 -0.124
H 451 378 75 0.172 1.920 -1.439
H 53 136 4 1.362 3.158 -1.934
H -641 -913 -326 0.803 4.543 0.113
H -105 -285 45 2.174 -1.841 0.274
H 160 -878 -72 0.404 -3.562 0.256

Bond to hydrogen, length, relaxed length, force on H away from its neighbour:
C1–H13 1.094 1.089 -205
C1–H14 1.069 1.090 666
C1–H15 1.129 1.089 -1100
C3–H16 1.074 1.083 258
C4–H17 1.116 1.081 -1107
C6–H18 1.034 1.085 1965
C7–H19 1.095 1.082 -363
C8–H20 1.109 1.087 -578
C8–H21 1.089 1.093 80
C9–H22 1.154 1.106 -1159
C11–H23 1.086 1.082 -34
C12–H24 1.058 1.083 891